Bond dissociation enthalpy by substituent (calculated, isolated molecules, 298.15 K, ±0.02 eV)

substituent	molecule	product	bond dissociation enthalpy (eV)
vinyl	C=CCOCc1ccncc1	C=C[CH]OCc1ccncc1 + [H]	3.503
phenyl	c1ccc(COCc2ccncc2)cc1	[CH](OCc1ccncc1)c1ccccc1 + [H]	3.649
acetyl	CC(=O)COCc1ccncc1	CC(=O)[CH]OCc1ccncc1 + [H]	3.687
trimethylsilyl	C[Si](C)(C)COCc1ccncc1	C[Si](C)(C)[CH]OCc1ccncc1 + [H]	3.943
H	COCc1ccncc1	[CH2]OCc1ccncc1 + [H]	4.196
methoxy	COCOCc1ccncc1	CO[CH]OCc1ccncc1 + [H]	4.223
acetamido	CC(=O)NCOCc1ccncc1	CC(=O)N[CH]OCc1ccncc1 + [H]	4.225

substituent	molecule	product	bond dissociation enthalpy (eV)
4-nitrophenyl	COP(=O)(O)OCc1ccc([N+](=O)[O-])cc1	COP(=O)(O)O[CH]c1ccc([N+](=O)[O-])cc1 + [H]	3.703
phenyl	COP(=O)(O)OCc1ccccc1	COP(=O)(O)O[CH]c1ccccc1 + [H]	3.766
4-(trifluoromethyl)phenyl	COP(=O)(O)OCc1ccc(C(F)(F)F)cc1	COP(=O)(O)O[CH]c1ccc(C(F)(F)F)cc1 + [H]	3.777
4-methylphenyl	COP(=O)(O)OCc1ccc(C)cc1	COP(=O)(O)O[CH]c1ccc(C)cc1 + [H]	3.803
4-fluorophenyl	COP(=O)(O)OCc1ccc(F)cc1	COP(=O)(O)O[CH]c1ccc(F)cc1 + [H]	3.809
acetyl	COP(=O)(O)OCC(C)=O	COP(=O)(O)O[CH]C(C)=O + [H]	3.869
cyano	COP(=O)(O)OCC#N	COP(=O)(O)O[CH]C#N + [H]	3.961
dihydroxyboryl	COP(=O)(O)OCB(O)O	COP(=O)(O)O[CH]B(O)O + [H]	4.021
carboxy	COP(=O)(O)OCC(=O)O	COP(=O)(O)O[CH]C(=O)O + [H]	4.032
dimethylphosphino	COP(=O)(O)OCP(C)C	COP(=O)(O)O[CH]P(C)C + [H]	4.167
cyclopropyl	COP(=O)(O)OCC1CC1	COP(=O)(O)O[CH]C1CC1 + [H]	4.199
dimethylamino	COP(=O)(O)OCN(C)C	COP(=O)(O)O[CH]N(C)C + [H]	4.207
hydroxy	COP(=O)(O)OCO	COP(=O)(O)O[CH]O + [H]	4.211
cyclobutyl	COP(=O)(O)OCC1CCC1	COP(=O)(O)O[CH]C1CCC1 + [H]	4.230
fluoromethyl	COP(=O)(O)OCCF	COP(=O)(O)O[CH]CF + [H]	4.251
2-hydroxyethyl	COP(=O)(O)OCCCO	COP(=O)(O)O[CH]CCO + [H]	4.264
aminomethyl	COP(=O)(O)OCCN	COP(=O)(O)O[CH]CN + [H]	4.266
isopropyl	COP(=O)(O)OCC(C)C	COP(=O)(O)O[CH]C(C)C + [H]	4.285
trifluoromethyl	COP(=O)(O)OCC(F)(F)F	COP(=O)(O)O[CH]C(F)(F)F + [H]	4.339
difluoromethyl	COP(=O)(O)OCC(F)F	COP(=O)(O)O[CH]C(F)F + [H]	4.343

substituent	molecule	product	bond dissociation enthalpy (eV)
phenyl	CC(Cc1ccccc1)OC(=O)CC(F)(F)F	CC([CH]c1ccccc1)OC(=O)CC(F)(F)F + [H]	3.904
dimethylphosphino	CC(CP(C)C)OC(=O)CC(F)(F)F	CC([CH]P(C)C)OC(=O)CC(F)(F)F + [H]	4.149
phenoxy	CC(COc1ccccc1)OC(=O)CC(F)(F)F	CC([CH]Oc1ccccc1)OC(=O)CC(F)(F)F + [H]	4.185
cyclopropyl	CC(CC1CC1)OC(=O)CC(F)(F)F	CC([CH]C1CC1)OC(=O)CC(F)(F)F + [H]	4.231
bromo	CC(CBr)OC(=O)CC(F)(F)F	CC([CH]Br)OC(=O)CC(F)(F)F + [H]	4.300
acetoxy	CC(=O)OCC(C)OC(=O)CC(F)(F)F	CC(=O)O[CH]C(C)OC(=O)CC(F)(F)F + [H]	4.340
chloromethyl	CC(CCCl)OC(=O)CC(F)(F)F	CC([CH]CCl)OC(=O)CC(F)(F)F + [H]	4.342
allyl	C=CCCC(C)OC(=O)CC(F)(F)F	C=CC[CH]C(C)OC(=O)CC(F)(F)F + [H]	4.356
H	CC(C)OC(=O)CC(F)(F)F	[CH2]C(C)OC(=O)CC(F)(F)F + [H]	4.460